Calculated conformers of C=C(/C=C\C)C(C)C (gas phase, atoms numbered as in the SMILES, hydrogens last, ±0.4 kJ/mol)

conformer  shape                                relative energy (kJ/mol)
1          C1-C2-C3-C4 -48°; C1-C2-C6-C7 116°   0.0
2          C1-C2-C3-C4 49°; C1-C2-C6-C7 -120°   0.8
3          C1-C2-C3-C4 -45°; C1-C2-C6-C7 -105°  3.2